Calculated reaction enthalpies from bond strengths (gas phase, 298.15 K, bond dissociation enthalpies in kcal/mol, from a machine-learned potential, ±0.6 kcal/mol)

CC(=O)CC1CCC=CC1c1ccc(C)cc1 + Br → CC(=O)Br + Cc1ccc(C2C=CCCC2C)cc1
Broken: C-C in CC(=O)CC1CCC=CC1c1ccc(C)cc1 84.5, Br-H in Br 87.2
Formed: C-Br in CC(=O)Br 69.3, C-H in Cc1ccc(C2C=CCCC2C)cc1 101.8
ΔH = 171.7 - 171.1 = 0.6 kcal/mol

CC#CCOP(OC)OC + F → CC#CF + COP(OC)OC
Broken: C-C in CC#CCOP(OC)OC 120.3, F-H in F 136.3
Formed: C-F in CC#CF 128.6, C-H in COP(OC)OC 97.6
ΔH = 256.6 - 226.2 = 30.4 kcal/mol